## Computed bonds broken and formed (isolated molecules, 298.15 K, bond dissociation enthalpies in kJ/mol, from a machine-learned potential, ±1.9 kJ/mol)

COOC(=O)CF + hydrogen bromide, Br → O=C(Br)CF + methyl hydroperoxide, COO; broken C-O in COOC(=O)CF 317, Br-H in hydrogen bromide, Br 365; formed C-Br in O=C(Br)CF 288, O-H in methyl hydroperoxide, COO 357; ΔH 682 - 645 = 37 kJ/mol